Isomers of C11H15N3O3, calculated (gas phase, 298.15 K, ±0.3 kcal/mol)

| isomer | enthalpy above the lowest of these (kcal/mol) |
| --- | --- |
| O=C(Nc1cnoc1)[C@@H]1CC[C@@H]2CNCO[C@@H]21 | 0.0 |
| O=C(Nc1cnoc1)[C@@H]1CC[C@@H]2CNCO[C@H]21 | 0.9 |
| O=C(Nc1cnoc1)[C@@H]1CC[C@H]2CNCO[C@H]21 | 1.5 |
| O=C(Nc1cnoc1)[C@@H]1CC[C@H]2CNCO[C@@H]21 | 1.8 |